## Conformers (calculated, isolated molecules, atoms numbered as in the SMILES, hydrogens last, ±0.1 kcal/mol)

### C=C/C=N/OC(=O)CCC

| conformer | shape | energy above the lowest (kcal/mol) |
| --- | --- | --- |
| 1 | C1-C2-C3-N4 180°; C3-N4-O5-C6 179°; N4-O5-C6-O7 1°; O5-C6-C8-C9 -165°; C6-C8-C9-C10 69° | 0.00 |
| 2 | C1-C2-C3-N4 -180°; C3-N4-O5-C6 -173°; N4-O5-C6-O7 5°; O5-C6-C8-C9 -159°; C6-C8-C9-C10 69° | 0.01 |
| 3 | C1-C2-C3-N4 -180°; C3-N4-O5-C6 -180°; N4-O5-C6-O7 -180°; O5-C6-C8-C9 -180°; C6-C8-C9-C10 180° | 0.08 |
| 4 | C1-C2-C3-N4 180°; C3-N4-O5-C6 179°; N4-O5-C6-O7 0°; O5-C6-C8-C9 -180°; C6-C8-C9-C10 -180° | 0.16 |
| 5 | C1-C2-C3-N4 -180°; C3-N4-O5-C6 179°; N4-O5-C6-O7 0°; O5-C6-C8-C9 122°; C6-C8-C9-C10 177° | 0.71 |

### C=C/C=N\OC(=O)CCC

| conformer | shape | energy above the lowest (kcal/mol) |
| --- | --- | --- |
| 1 | C1-C2-C3-N4 -180°; C3-N4-O5-C6 179°; N4-O5-C6-O7 -178°; O5-C6-C8-C9 176°; C6-C8-C9-C10 -72° | 0.00 |
| 2 | C1-C2-C3-N4 180°; C3-N4-O5-C6 179°; N4-O5-C6-O7 1°; O5-C6-C8-C9 -165°; C6-C8-C9-C10 70° | 0.37 |
| 3 | C1-C2-C3-N4 -180°; C3-N4-O5-C6 176°; N4-O5-C6-O7 -4°; O5-C6-C8-C9 157°; C6-C8-C9-C10 -69° | 0.38 |
| 4 | C1-C2-C3-N4 180°; C3-N4-O5-C6 -180°; N4-O5-C6-O7 0°; O5-C6-C8-C9 180°; C6-C8-C9-C10 180° | 0.53 |
| 5 | C1-C2-C3-N4 -179°; C3-N4-O5-C6 180°; N4-O5-C6-O7 -179°; O5-C6-C8-C9 80°; C6-C8-C9-C10 178° | 0.64 |

### C=C/C=N/OC(=O)CCC=C

| conformer | shape | energy above the lowest (kcal/mol) |
| --- | --- | --- |
| 1 | C1-C2-C3-N4 180°; C3-N4-O5-C6 -180°; N4-O5-C6-O7 -180°; O5-C6-C8-C9 179°; C6-C8-C9-C10 178° | 0.00 |
| 2 | C1-C2-C3-N4 180°; C3-N4-O5-C6 178°; N4-O5-C6-O7 -1°; O5-C6-C8-C9 175°; C6-C8-C9-C10 179° | 0.11 |
| 3 | C1-C2-C3-N4 -179°; C3-N4-O5-C6 180°; N4-O5-C6-O7 -2°; O5-C6-C8-C9 149°; C6-C8-C9-C10 -71° | 0.17 |
| 4 | C1-C2-C3-N4 -180°; C3-N4-O5-C6 176°; N4-O5-C6-O7 -2°; O5-C6-C8-C9 139°; C6-C8-C9-C10 -69° | 0.19 |
| 5 | C1-C2-C3-N4 179°; C3-N4-O5-C6 175°; N4-O5-C6-O7 -2°; O5-C6-C8-C9 142°; C6-C8-C9-C10 -70° | 0.33 |

### C=C/C=N\OC(=O)CCC=C

| conformer | shape | energy above the lowest (kcal/mol) |
| --- | --- | --- |
| 1 | C1-C2-C3-N4 -180°; C3-N4-O5-C6 -179°; N4-O5-C6-O7 179°; O5-C6-C8-C9 -177°; C6-C8-C9-C10 70° | 0.00 |
| 2 | C1-C2-C3-N4 -180°; C3-N4-O5-C6 -178°; N4-O5-C6-O7 3°; O5-C6-C8-C9 -163°; C6-C8-C9-C10 67° | 0.47 |
| 3 | C1-C2-C3-N4 179°; C3-N4-O5-C6 -179°; N4-O5-C6-O7 -177°; O5-C6-C8-C9 169°; C6-C8-C9-C10 -75° | 0.65 |
| 4 | C1-C2-C3-N4 -180°; C3-N4-O5-C6 180°; N4-O5-C6-O7 -177°; O5-C6-C8-C9 171°; C6-C8-C9-C10 -76° | 0.65 |
| 5 | C1-C2-C3-N4 180°; C3-N4-O5-C6 -179°; N4-O5-C6-O7 0°; O5-C6-C8-C9 -177°; C6-C8-C9-C10 -178° | 0.71 |

### C=C/C=N/OC(=O)CCCl

| conformer | shape | energy above the lowest (kcal/mol) |
| --- | --- | --- |
| 1 | C1-C2-C3-N4 -180°; C3-N4-O5-C6 180°; N4-O5-C6-O7 180°; O5-C6-C8-C9 -180°; C6-C8-C9-Cl10 180° | 0.00 |
| 2 | C1-C2-C3-N4 180°; C3-N4-O5-C6 179°; N4-O5-C6-O7 0°; O5-C6-C8-C9 -180°; C6-C8-C9-Cl10 180° | 0.29 |
| 3 | C1-C2-C3-N4 180°; C3-N4-O5-C6 173°; N4-O5-C6-O7 -4°; O5-C6-C8-C9 148°; C6-C8-C9-Cl10 -70° | 0.58 |
| 4 | C1-C2-C3-N4 -180°; C3-N4-O5-C6 179°; N4-O5-C6-O7 175°; O5-C6-C8-C9 -170°; C6-C8-C9-Cl10 75° | 0.92 |
| 5 | C1-C2-C3-N4 180°; C3-N4-O5-C6 177°; N4-O5-C6-O7 179°; O5-C6-C8-C9 79°; C6-C8-C9-Cl10 178° | 1.39 |

### C=C/C=N\OC(=O)CCCl

| conformer | shape | energy above the lowest (kcal/mol) |
| --- | --- | --- |
| 1 | C1-C2-C3-N4 -180°; C3-N4-O5-C6 180°; N4-O5-C6-O7 -180°; O5-C6-C8-C9 -180°; C6-C8-C9-Cl10 -180° | 0.00 |
| 2 | C1-C2-C3-N4 -180°; C3-N4-O5-C6 -180°; N4-O5-C6-O7 0°; O5-C6-C8-C9 180°; C6-C8-C9-Cl10 180° | 0.77 |
| 3 | C1-C2-C3-N4 -180°; C3-N4-O5-C6 -178°; N4-O5-C6-O7 -176°; O5-C6-C8-C9 170°; C6-C8-C9-Cl10 -75° | 0.86 |
| 4 | C1-C2-C3-N4 -180°; C3-N4-O5-C6 177°; N4-O5-C6-O7 179°; O5-C6-C8-C9 80°; C6-C8-C9-Cl10 178° | 1.40 |